## Enthalpies of isomers, computed (isolated molecules, 298.15 K, machine-learned potential, ±1 kJ/mol)

### C9H16O

isomer	relative enthalpy (kJ/mol)
CO[C@H]1CC[C@H](C2CC2)C1	0.0
CO[C@H]1CC[C@@H](C2CC2)C1	0.5

### C13H18N4O2S

isomer	relative enthalpy (kJ/mol)
CC(C)C[C@H](C[C@H](O)c1ccncn1)c1nsnc1O	0.0
CC(C)C[C@H](C[C@@H](O)c1ccncn1)c1nsnc1O	16.0